## Vibrations, calculated (isolated molecules, harmonic)

### C[Si](C)(C)c1cccnc1Cc1ccccc1, C15H19NSi

Vibrational wavenumbers, cm⁻¹: 40, 52, 60, 64, 92, 144, 154, 170, 179, 191, 198, 207, 214, 242, 271, 283, 302, 366, 411, 421, 449, 466, 497, 584, 623, 632, 636, 682, 686, 698, 702, 711, 745, 765, 772, 777, 811, 841, 859, 861, 864, 867, 880, 913, 955, 974, 990, 1002, 1006, 1019, 1051, 1066, 1101, 1105, 1148, 1172, 1191, 1202, 1220, 1222, 1260, 1284, 1287, 1292, 1295, 1322, 1346, 1371, 1444, 1457, 1459, 1463, 1469, 1472, 1475, 1478, 1485, 1491, 1533, 1602, 1614, 1631, 1652, 3025, 3027, 3030, 3062, 3103, 3105, 3108, 3111, 3114, 3125, 3130, 3168, 3170, 3178, 3182, 3187, 3196, 3206, 3207
Zero-point energy: 187.9 kcal/mol
Entropy at 298.15 K (vibrations below 60 cm^-1 counted as 60): 559.3 J/(mol K)
Rotational constants (GHz): 0.579, 0.368, 0.278

### c1cnc2c3c([nH]c2n1)CCCCCC3, C12H15N3

Vibrational wavenumbers, cm⁻¹: 57, 101, 133, 175, 190, 226, 268, 285, 332, 338, 386, 416, 452, 456, 483, 537, 553, 587, 622, 657, 716, 725, 751, 795, 820, 833, 859, 875, 900, 904, 946, 965, 974, 1014, 1047, 1060, 1077, 1100, 1132, 1150, 1155, 1191, 1209, 1219, 1250, 1264, 1280, 1292, 1316, 1348, 1366, 1369, 1374, 1379, 1395, 1398, 1402, 1423, 1481, 1488, 1489, 1492, 1500, 1506, 1511, 1522, 1590, 1610, 1653, 3016, 3022, 3024, 3027, 3036, 3045, 3063, 3070, 3072, 3082, 3085, 3095, 3178, 3197, 3670
Zero-point energy: 161.6 kcal/mol
Entropy at 298.15 K (vibrations below 60 cm^-1 counted as 60): 445.2 J/(mol K)
Rotational constants (GHz): 1.222, 0.454, 0.372

### NCSc1[nH]cc(F)c1[N+](=O)[O-], C5H6FN3O2S

Vibrational wavenumbers, cm⁻¹: 43, 84, 113, 144, 183, 187, 225, 260, 307, 339, 376, 396, 430, 519, 603, 606, 655, 703, 735, 740, 776, 788, 838, 878, 988, 996, 1060, 1112, 1156, 1175, 1267, 1297, 1338, 1379, 1402, 1465, 1486, 1500, 1541, 1561, 1642, 1648, 3032, 3101, 3294, 3464, 3488, 3576
Zero-point energy: 78.5 kcal/mol
Entropy at 298.15 K (vibrations below 60 cm^-1 counted as 60): 438.2 J/(mol K)
Rotational constants (GHz): 1.381, 0.620, 0.437

### C=C[C@H](OC/C=C/C(C)(C)C)N(C)C, C12H23NO

Vibrational wavenumbers, cm⁻¹: 23, 30, 40, 88, 102, 112, 119, 186, 194, 230, 234, 247, 259, 275, 284, 305, 325, 338, 340, 348, 387, 405, 441, 455, 497, 553, 579, 602, 683, 773, 837, 899, 918, 941, 947, 954, 957, 961, 983, 1005, 1022, 1026, 1042, 1051, 1074, 1076, 1096, 1117, 1121, 1141, 1194, 1225, 1234, 1245, 1284, 1307, 1314, 1323, 1329, 1346, 1378, 1396, 1397, 1402, 1409, 1427, 1439, 1443, 1470, 1486, 1486, 1491, 1494, 1501, 1504, 1509, 1510, 1512, 1525, 1527, 1693, 1717, 2981, 2994, 3009, 3017, 3024, 3026, 3031, 3075, 3086, 3087, 3101, 3102, 3104, 3106, 3108, 3109, 3111, 3117, 3136, 3151, 3167, 3169, 3247
Zero-point energy: 209.0 kcal/mol
Entropy at 298.15 K (vibrations below 60 cm^-1 counted as 60): 546.5 J/(mol K)
Rotational constants (GHz): 1.136, 0.335, 0.302

### C=C[C@H](OC/C=C\C(C)(C)C)N(C)C, C12H23NO

Vibrational wavenumbers, cm⁻¹: 24, 52, 54, 77, 100, 118, 144, 202, 218, 227, 240, 258, 263, 270, 282, 295, 301, 354, 372, 384, 391, 401, 407, 428, 490, 550, 594, 665, 694, 742, 752, 869, 910, 938, 945, 950, 952, 966, 992, 1006, 1020, 1030, 1047, 1050, 1059, 1074, 1090, 1118, 1132, 1175, 1196, 1238, 1242, 1248, 1259, 1301, 1306, 1317, 1319, 1357, 1372, 1400, 1402, 1403, 1426, 1438, 1445, 1466, 1467, 1484, 1490, 1492, 1496, 1500, 1507, 1510, 1512, 1517, 1524, 1529, 1692, 1698, 2965, 2972, 3004, 3021, 3025, 3031, 3060, 3070, 3080, 3092, 3100, 3103, 3107, 3114, 3116, 3119, 3124, 3131, 3135, 3141, 3152, 3172, 3235
Zero-point energy: 209.1 kcal/mol
Entropy at 298.15 K (vibrations below 60 cm^-1 counted as 60): 543.0 J/(mol K)
Rotational constants (GHz): 1.102, 0.368, 0.350

### Cc1cc(B(O)O)[nH]n1, C4H7BN2O2

Vibrational wavenumbers, cm⁻¹: 48, 64, 118, 120, 294, 308, 340, 455, 498, 539, 569, 587, 636, 685, 710, 728, 814, 986, 993, 1011, 1023, 1038, 1068, 1138, 1201, 1256, 1344, 1406, 1420, 1438, 1464, 1494, 1508, 1511, 1608, 3048, 3113, 3147, 3242, 3672, 3863, 3893
Zero-point energy: 77.8 kcal/mol
Entropy at 298.15 K (vibrations below 60 cm^-1 counted as 60): 392.2 J/(mol K)
Rotational constants (GHz): 4.313, 0.957, 0.787